Conformers, calculated (gas phase, atoms numbered as in the SMILES, hydrogens last, ±0.004 eV)

CO[C@H]1C[C@H](CN)OC1=O:

| conformer | shape | relative energy (eV) |
| --- | --- | --- |
| 1 | C1-O2-C3-C4 166°; C4-C5-C6-N7 -57°; C5-C6-N7-H20 -78° | 0.000 |
| 2 | C1-O2-C3-C4 178°; C4-C5-C6-N7 179°; C5-C6-N7-H20 -179° | 0.015 |
| 3 | C1-O2-C3-C4 178°; C4-C5-C6-N7 -176°; C5-C6-N7-H20 -61° | 0.020 |
| 4 | C1-O2-C3-C4 178°; C4-C5-C6-N7 -59°; C5-C6-N7-H20 66° | 0.036 |
| 5 | C1-O2-C3-C4 177°; C4-C5-C6-N7 64°; C5-C6-N7-H20 73° | 0.058 |

N#CCOC(=O)OCBr:

| conformer | shape | relative energy (eV) |
| --- | --- | --- |
| 1 | C2-C3-O4-C5 -79°; C3-O4-C5-O6 -2°; O4-C5-O7-C8 175°; C5-O7-C8-Br9 -83° | 0.000 |
| 2 | C2-C3-O4-C5 -179°; C3-O4-C5-O6 0°; O4-C5-O7-C8 -176°; C5-O7-C8-Br9 83° | 0.022 |
| 3 | C2-C3-O4-C5 -79°; C3-O4-C5-O6 -2°; O4-C5-O7-C8 180°; C5-O7-C8-Br9 -179° | 0.105 |
| 4 | C2-C3-O4-C5 -179°; C3-O4-C5-O6 0°; O4-C5-O7-C8 -180°; C5-O7-C8-Br9 -180° | 0.126 |
| 5 | C2-C3-O4-C5 -85°; C3-O4-C5-O6 0°; O4-C5-O7-C8 4°; C5-O7-C8-Br9 78° | 0.146 |